Conformers of COCC/N=C(\CC(F)(F)F)OC (calculated, gas phase, atoms numbered as in the SMILES, hydrogens last, machine-learned potential, ±0.004 eV)

conformer	shape	energy above the lowest (eV)
1	C1-O2-C3-C4 -175°; O2-C3-C4-N5 71°; C3-C4-N5-C6 -98°; N5-C6-C7-C8 -93°; C6-C7-C8-F9 -179°	0.000
2	C1-O2-C3-C4 -169°; O2-C3-C4-N5 73°; C3-C4-N5-C6 -90°; N5-C6-C7-C8 129°; C6-C7-C8-F9 79°	0.057
3	C1-O2-C3-C4 -114°; O2-C3-C4-N5 67°; C3-C4-N5-C6 -98°; N5-C6-C7-C8 -93°; C6-C7-C8-F9 -59°	0.072
4	C1-O2-C3-C4 179°; O2-C3-C4-N5 178°; C3-C4-N5-C6 173°; N5-C6-C7-C8 -97°; C6-C7-C8-F9 59°	0.091